Calculated reaction thermochemistry (gas phase, 298.15 K, from a machine-learned potential, ±3 kJ/mol)

reaction,heat of reaction (kJ/mol),ΔG (kJ/mol),log10 K
CC(=O)NCC(=O)O + CNCF = CC(=O)NCC(=O)N(C)CF + O (water),-14.5,-8.9,1.6
CCNC(C)=O + CN(C=O)CF = CC(=O)NCC(=O)N(C)CF + C (methane),-31.4,-20.5,3.6
CC(=O)NCC(=O)N(CF)CCl + Cl (hydrogen chloride) = CC(=O)NCC(=O)N(C)CF + ClCl (chlorine),118.8,114.7,-20.1
CC(=O)O (acetic acid) + CN(CF)C(=O)CN = CC(=O)NCC(=O)N(C)CF + O (water),-27.4,-21.0,3.7
CC(=O)NCC(=O)N(C)C(F)Cl + Cl (hydrogen chloride) = CC(=O)NCC(=O)N(C)CF + ClCl (chlorine),121.8,117.1,-20.5
CC(=O)O (acetic acid) + CN(CN)C(=O)CN = CC(=O)NCC(=O)N(C)CN + O (water),-31.9,-24.1,4.2
CC(=O)NCC(=O)N(C)C(N)Cl + Cl (hydrogen chloride) = CC(=O)NCC(=O)N(C)CN + ClCl (chlorine),133.4,128.7,-22.5
CC(=O)NCC(=O)O + CNCN = CC(=O)NCC(=O)N(C)CN + O (water),-35.5,-29.5,5.2
CC(=O)NC(Cl)C(=O)N(C)CN + Cl (hydrogen chloride) = CC(=O)NCC(=O)N(C)CN + ClCl (chlorine),122.5,117.4,-20.6
CC (ethane) + CN(CN)C(=O)CNC=O = CC(=O)NCC(=O)N(C)CN + C (methane),-41.2,-42.9,7.5